Computed positions (Å), relaxed molecules. Atoms in the order of the SMILES, hydrogens last

atom x y z
C1 -0.895 0.109 3.895
C2 -0.271 -0.404 2.832
C3 0.124 -1.849 2.746
C4 0.058 0.439 1.634
C5 -0.823 0.124 0.445
N6 -2.008 -0.326 0.452
O7 -0.182 0.409 -0.706
C8 -0.934 0.185 -1.906
P9 0.109 0.390 -3.405
C10 0.871 2.020 -3.046
C11 1.508 -0.709 -2.949
H12 -1.166 1.155 3.935
H13 -1.141 -0.506 4.750
H14 -0.341 -2.325 1.881
H15 1.203 -1.941 2.621
H16 -0.169 -2.394 3.640
H17 -0.063 1.499 1.865
H18 1.095 0.291 1.331
H19 -2.306 -0.477 1.412
H20 -1.777 0.877 -1.942
H21 -1.349 -0.823 -1.891
H22 1.297 2.059 -2.045
H23 1.658 2.207 -3.777
H24 0.124 2.806 -3.151
H25 1.906 -0.469 -1.965
H26 1.174 -1.745 -2.960
H27 2.296 -0.603 -3.693

Bonds of each atom but hydrogen, with their lengths:
C1: C2 1.335, H12 1.081, H13 1.082
C2: C1 1.335, C3 1.500, C4 1.501
C3: C2 1.500, H14 1.091, H15 1.090, H16 1.087
C4: C2 1.501, C5 1.513, H17 1.092, H18 1.090
C5: C4 1.513, N6 1.268, O7 1.348
N6: C5 1.268, H19 1.016
O7: C5 1.348, C8 1.434
C8: O7 1.434, P9 1.838, H20 1.091, H21 1.090
P9: C8 1.838, C10 1.835, C11 1.837
C10: P9 1.835, H22 1.089, H23 1.090, H24 1.089
C11: P9 1.837, H25 1.088, H26 1.089, H27 1.089

Double bonds: C1=C2, C5=N6

SMILES: C=C(C)CC(=N)OCP(C)C


atom x y z
C1 -0.193 -2.997 -1.747
C2 0.135 -1.794 -1.254
C3 0.052 -0.591 -2.093
C4 -0.187 0.671 -1.698
C5 -0.480 1.128 -0.333
C6 0.060 2.336 0.120
C7 -0.165 2.770 1.419
C8 -0.949 2.009 2.282
C9 -1.519 0.823 1.832
C10 -1.292 0.389 0.531
C11 0.697 -1.777 0.146
C12 1.851 -0.854 0.459
O13 0.289 -2.557 0.980
H14 -0.543 -3.109 -2.764
H15 -0.116 -3.879 -1.127
H16 0.185 -0.761 -3.155
H17 -0.156 1.444 -2.458
H18 0.672 2.926 -0.549
H19 0.270 3.700 1.760
H20 -1.123 2.344 3.295
H21 -2.141 0.235 2.491
H22 -1.753 -0.525 0.182
H23 2.117 -0.211 -0.374
H24 1.591 -0.245 1.324
H25 2.704 -1.476 0.730

Bonds of each atom but hydrogen, with their lengths:
C1: C2 1.341, H14 1.081, H15 1.081
C2: C1 1.341, C3 1.469, C11 1.509
C3: C2 1.469, C4 1.344, H16 1.084
C4: C3 1.344, C5 1.469, H17 1.084
C5: C4 1.469, C6 1.399, C10 1.397
C6: C5 1.399, C7 1.388, H18 1.082
C7: C6 1.388, C8 1.392, H19 1.082
C8: C7 1.392, C9 1.391, H20 1.081
C9: C8 1.391, C10 1.390, H21 1.080
C10: C5 1.397, C9 1.390, H22 1.082
C11: C2 1.509, C12 1.511, O13 1.213
C12: C11 1.511, H23 1.085, H24 1.089, H25 1.090
O13: C11 1.213

Double bonds: C1=C2, C3=C4, C11=O13
Aromatic bonds: C5:C6, C5:C10, C6:C7, C7:C8, C8:C9, C9:C10

SMILES: C=C(/C=C\c1ccccc1)C(C)=O


atom x y z
C1 -0.486 -1.687 -3.322
C2 -0.468 -0.856 -2.071
C3 0.156 0.392 -2.048
C4 0.148 1.174 -0.901
C5 -0.489 0.730 0.258
C6 -0.446 1.574 1.509
C7 0.956 1.592 2.076
O8 1.618 2.596 2.171
C9 1.573 0.244 2.466
C10 0.642 -0.633 3.167
N11 -0.125 -1.299 3.719
C12 -1.109 -0.516 0.243
C13 -1.097 -1.298 -0.908
H14 -1.353 -1.440 -3.937
H15 0.405 -1.513 -3.923
H16 -0.540 -2.748 -3.087
H17 0.656 0.753 -2.937
H18 0.642 2.138 -0.903
H19 -0.727 2.605 1.307
H20 -1.124 1.161 2.257
H21 1.892 -0.253 1.548
H22 2.450 0.436 3.081
H23 -1.595 -0.885 1.137
H24 -1.582 -2.265 -0.899

Bonds of each atom but hydrogen, with their lengths:
C1: C2 1.502, H14 1.091, H15 1.089, H16 1.088
C2: C1 1.502, C3 1.395, C13 1.394
C3: C2 1.395, C4 1.388, H17 1.082
C4: C3 1.388, C5 1.395, H18 1.083
C5: C4 1.395, C6 1.510, C12 1.392
C6: C5 1.510, C7 1.512, H19 1.088, H20 1.091
C7: C6 1.512, O8 1.206, C9 1.533
O8: C7 1.206
C9: C7 1.533, C10 1.459, H21 1.092, H22 1.088
C10: C9 1.459, N11 1.156
N11: C10 1.156
C12: C5 1.392, C13 1.392, H23 1.082
C13: C2 1.394, C12 1.392, H24 1.082

Double bond: C7=O8
Triple bond: C10#N11
Aromatic bonds: C2:C3, C2:C13, C3:C4, C4:C5, C5:C12, C12:C13

SMILES: Cc1ccc(CC(=O)CC#N)cc1


atom x y z
C1 -0.602 -1.719 0.200
N2 -0.854 -0.327 0.546
C3 -0.531 -0.041 1.939
C4 -0.322 0.636 -0.417
C5 1.046 0.392 -1.055
C6 2.234 0.574 -0.153
F7 2.346 -0.453 0.742
F8 2.117 1.715 0.580
C9 -1.358 0.831 -1.543
O10 -1.096 1.321 -2.608
O11 -2.586 0.445 -1.199
H12 -1.212 -2.355 0.841
H13 0.445 -2.005 0.327
H14 -0.896 -1.902 -0.833
H15 -1.122 -0.700 2.574
H16 0.525 -0.191 2.174
H17 -0.801 0.988 2.168
H18 -0.288 1.602 0.092
H19 1.137 1.109 -1.871
H20 1.110 -0.600 -1.501
H21 3.175 0.626 -0.698
H22 -2.463 0.057 -0.305

Bonds of each atom but hydrogen, with their lengths:
C1: N2 1.456, H12 1.090, H13 1.093, H14 1.090
N2: C1 1.456, C3 1.458, C4 1.462
C3: N2 1.458, H15 1.089, H16 1.092, H17 1.088
C4: N2 1.462, C5 1.529, C9 1.542, H18 1.092
C5: C4 1.529, C6 1.503, H19 1.090, H20 1.090
C6: C5 1.503, F7 1.367, F8 1.361, H21 1.089
F7: C6 1.367
F8: C6 1.361
C9: C4 1.542, O10 1.201, O11 1.332
O10: C9 1.201
O11: C9 1.332, H22 0.982

Double bond: C9=O10

SMILES: CN(C)[C@@H](CC(F)F)C(=O)O


atom x y z
C1 -2.165 -1.815 0.631
C2 -0.926 -1.385 -0.147
C3 -1.310 -1.157 -1.613
C4 0.126 -2.497 -0.068
C5 -0.377 -0.117 0.443
C6 -0.800 0.662 1.496
C7 0.083 1.777 1.595
C8 1.023 1.644 0.606
C9 2.208 2.468 0.232
N10 2.316 2.547 -1.228
N11 0.740 0.492 -0.078
H12 -2.940 -1.050 0.586
H13 -2.567 -2.734 0.204
H14 -1.925 -2.001 1.678
H15 -1.718 -2.074 -2.043
H16 -2.062 -0.372 -1.695
H17 -0.448 -0.864 -2.213
H18 0.410 -2.682 0.968
H19 1.027 -2.232 -0.622
H20 -0.268 -3.422 -0.491
H21 -1.651 0.461 2.122
H22 0.037 2.580 2.312
H23 2.122 3.436 0.733
H24 3.125 1.998 0.595
H25 1.543 3.083 -1.600
H26 3.165 3.028 -1.493
H27 1.233 0.225 -0.912

Bonds of each atom but hydrogen, with their lengths:
C1: C2 1.525, H12 1.090, H13 1.090, H14 1.090
C2: C1 1.525, C3 1.533, C4 1.533, C5 1.502
C3: C2 1.533, H15 1.092, H16 1.090, H17 1.090
C4: C2 1.533, H18 1.090, H19 1.090, H20 1.091
C5: C2 1.502, C6 1.376, N11 1.375
C6: C5 1.376, C7 1.426, H21 1.075
C7: C6 1.426, C8 1.371, H22 1.078
C8: C7 1.371, C9 1.491, N11 1.369
C9: C8 1.491, N10 1.466, H23 1.093, H24 1.093
N10: C9 1.466, H25 1.012, H26 1.011
N11: C5 1.375, C8 1.369, H27 1.005

Aromatic bonds: C5:C6, C5:N11, C6:C7, C7:C8, C8:N11

SMILES: CC(C)(C)c1ccc(CN)[nH]1


atom x y z
C1 -2.615 1.274 1.630
C2 -1.512 0.670 0.809
C3 -0.746 -0.381 1.313
C4 0.286 -0.941 0.572
C5 0.568 -0.457 -0.703
C6 1.660 -1.021 -1.529
O7 2.325 -2.210 -1.048
C8 3.070 -1.033 -1.125
Br9 3.651 -0.235 0.512
C10 -0.200 0.581 -1.223
C11 -1.224 1.142 -0.470
H12 -3.243 1.926 1.025
H13 -3.248 0.501 2.064
H14 -2.210 1.866 2.451
H15 -0.962 -0.770 2.300
H16 0.869 -1.759 0.970
H17 1.471 -1.038 -2.598
H18 3.873 -1.016 -1.849
H19 0.002 0.952 -2.219
H20 -1.813 1.949 -0.885

Bonds of each atom but hydrogen, with their lengths:
C1: C2 1.502, H12 1.089, H13 1.089, H14 1.090
C2: C1 1.502, C3 1.395, C11 1.393
C3: C2 1.395, C4 1.388, H15 1.083
C4: C3 1.388, C5 1.393, H16 1.080
C5: C4 1.393, C6 1.481, C10 1.392
C6: C5 1.481, O7 1.445, C8 1.467, H17 1.086
O7: C6 1.445, C8 1.395
C8: C6 1.467, O7 1.395, Br9 1.912, H18 1.081
Br9: C8 1.912
C10: C5 1.392, C11 1.389, H19 1.082
C11: C2 1.393, C10 1.389, H20 1.082

Aromatic bonds: C2:C3, C2:C11, C3:C4, C4:C5, C5:C10, C10:C11

SMILES: Cc1ccc([C@@H]2O[C@@H]2Br)cc1


atom x y z
N1 -0.726 0.792 -2.043
C2 -0.989 1.046 -0.623
C3 -0.165 0.131 0.217
C4 -0.421 -0.502 1.410
C5 0.759 -1.206 1.780
C6 1.690 -0.984 0.797
N7 1.120 -0.166 -0.140
H8 -1.192 1.482 -2.616
H9 -1.096 -0.112 -2.305
H10 -0.713 2.084 -0.427
H11 -2.037 0.932 -0.332
H12 -1.348 -0.458 1.955
H13 0.904 -1.809 2.659
H14 2.696 -1.347 0.683
H15 1.520 0.118 -1.016

Bonds of each atom but hydrogen, with their lengths:
N1: C2 1.466, H8 1.011, H9 1.011
C2: N1 1.466, C3 1.491, H10 1.092, H11 1.094
C3: C2 1.491, C4 1.375, N7 1.366
C4: C3 1.375, C5 1.423, H12 1.076
C5: C4 1.423, C6 1.372, H13 1.076
C6: C5 1.372, N7 1.368, H14 1.076
N7: C3 1.366, C6 1.368, H15 1.004

Aromatic bonds: C3:C4, C3:N7, C4:C5, C5:C6, C6:N7

SMILES: NCc1ccc[nH]1


atom x y z
C1 1.374 -2.308 2.303
C2 1.844 -1.622 1.043
O3 2.919 -1.900 0.545
C4 0.986 -0.600 0.410
C5 -0.212 -0.230 0.876
C6 -1.104 0.802 0.255
C7 -0.531 1.503 -0.944
C8 -0.640 0.854 -2.293
C9 -1.466 2.070 -1.972
H10 1.193 -1.579 3.093
H11 0.439 -2.839 2.123
H12 2.136 -3.011 2.621
H13 1.399 -0.158 -0.489
H14 -0.595 -0.701 1.775
H15 -1.373 1.532 1.024
H16 -2.046 0.318 -0.025
H17 0.371 2.069 -0.758
H18 0.181 0.966 -2.985
H19 -1.147 -0.098 -2.342
H20 -1.199 3.002 -2.444
H21 -2.526 1.928 -1.812

Bonds of each atom but hydrogen, with their lengths:
C1: C2 1.510, H10 1.090, H11 1.090, H12 1.084
C2: C1 1.510, O3 1.217, C4 1.477
O3: C2 1.217
C4: C2 1.477, C5 1.338, H13 1.084
C5: C4 1.338, C6 1.499, H14 1.085
C6: C5 1.499, C7 1.502, H15 1.094, H16 1.095
C7: C6 1.502, C8 1.501, C9 1.501, H17 1.081
C8: C7 1.501, C9 1.505, H18 1.080, H19 1.080
C9: C7 1.501, C8 1.505, H20 1.078, H21 1.081

Double bonds: C2=O3, C4=C5

SMILES: CC(=O)/C=C/CC1CC1